Calculated positions (Å), relaxed molecules. Atoms in the order of the SMILES, hydrogens last

C[Si](C)(C)C(=O)CCC(=O)B(O)O

Double bonds: C5=O6, C9=O10

atom x y z
C1 2.160 -1.701 -1.700
Si2 0.367 -1.510 -1.215
C3 -0.389 -3.115 -0.674
C4 -0.600 -0.705 -2.591
C5 0.286 -0.315 0.295
O6 -0.343 -0.649 1.294
C7 0.986 1.026 0.240
C8 0.743 1.904 1.462
C9 -0.655 2.504 1.454
O10 -0.920 3.367 0.628
B11 -1.807 2.075 2.506
O12 -2.775 2.986 2.760
O13 -1.838 0.875 3.112
H14 2.756 -2.097 -0.877
H15 2.256 -2.390 -2.540
H16 2.594 -0.748 -2.005
H17 0.156 -3.537 0.171
H18 -0.379 -3.842 -1.487
H19 -1.421 -2.965 -0.360
H20 -0.167 0.252 -2.880
H21 -1.636 -0.532 -2.299
H22 -0.606 -1.346 -3.475
H23 0.674 1.545 -0.672
H24 2.054 0.820 0.113
H25 0.915 1.332 2.374
H26 1.439 2.742 1.439
H27 -2.653 3.759 2.202
H28 -1.198 0.264 2.725

O=C(CC(=O)C1CCC1)c1ccccc1

Double bonds: O1=C2, C4=O5
Aromatic bonds: C10:C11, C10:C15, C11:C12, C12:C13, C13:C14, C14:C15

atom x y z
O1 -0.911 2.426 -0.407
C2 -1.237 1.295 -0.108
C3 -1.864 0.377 -1.142
C4 -0.867 -0.653 -1.662
O5 -1.131 -1.836 -1.656
C6 0.460 -0.123 -2.121
C7 1.567 -0.070 -1.019
C8 2.574 -0.541 -2.089
C9 1.383 -1.050 -2.931
C10 -0.998 0.759 1.262
C11 -0.470 1.621 2.226
C12 -0.204 1.158 3.505
C13 -0.456 -0.174 3.829
C14 -0.979 -1.037 2.875
C15 -1.255 -0.574 1.592
H16 -2.164 1.010 -1.976
H17 -2.728 -0.153 -0.747
H18 0.343 0.861 -2.575
H19 1.393 -0.841 -0.269
H20 1.734 0.886 -0.528
H21 3.066 0.306 -2.564
H22 3.324 -1.266 -1.784
H23 1.145 -2.088 -2.709
H24 1.416 -0.904 -4.006
H25 -0.276 2.647 1.949
H26 0.203 1.828 4.249
H27 -0.244 -0.536 4.825
H28 -1.172 -2.070 3.124
H29 -1.653 -1.258 0.856